Electron affinities of radicals, calculated (gas phase, 298.15 K, ±2 kJ/mol)

| radical | anion | electron affinity (kJ/mol) |
| --- | --- | --- |
| CC(C)c1cc(C[NH])cc(C2CC2)c1 | CC(C)c1cc(C[NH-])cc(C2CC2)c1 | 95.8 |